## Calculated bonds broken and formed (isolated molecules, 298.15 K, bond dissociation enthalpies in kJ/mol, from a machine-learned potential, ±2 kJ/mol)

C=CCSC=CC(=C)C + S (hydrogen sulfide) -> CS (methanethiol) + C=CC=CSCC=C; broken C-C in C=CCSC=CC(=C)C 381, S-H in S (hydrogen sulfide) 380; formed C-S in CS (methanethiol) 311, C-H in C=CC=CSCC=C 418; ΔH 761 - 729 = 32 kJ/mol